Computed enthalpies of isomers (gas phase, 298.15 K)

C11H8F3NO2 (±0.03 eV)

isomer: relative enthalpy (eV)
- CC(=O)Oc1cc2cccc(C(F)(F)F)c2[nH]1: 0.000
- COc1cccc2ccc(OC(F)(F)F)nc12: 0.685
- CC(=O)Nc1occ2ccc(C(F)(F)F)cc12: 0.760
- O=C[C@@H]1C(=O)N[C@H]1c1ccc(C(F)(F)F)cc1: 0.982
- O=C/C=N/C(=O)Cc1ccc(C(F)(F)F)cc1: 1.252
- C#CN[C@@H](C(=O)O)c1ccc(C(F)(F)F)cc1: 1.988
- C#CCOc1ncc(O)c2c1[C@@H](C(F)(F)F)C2: 3.668
- O=[N+]([O-])c1ccc([C@@H]2[C@@H]3[C@H]2[C@H]3C(F)(F)F)cc1: 5.105

C13H23BrF3N3O3Si (±0.015 eV)

- C[C@@H]1[C@H](C(=O)O)[C@@H](NCC(N)=O)[C@@H](Br)N1[Si](C)(C)[C@@H](C)C(F)(F)F: 0.000
- C[C@@H]1[C@@H](C(=O)O)[C@@H](NCC(N)=O)[C@H](Br)N1[Si](C)(C)[C@@H](C)C(F)(F)F: 0.020
- C[C@@H]1[C@@H](C(=O)O)[C@H](NCC(N)=O)[C@H](Br)N1[Si](C)(C)[C@H](C)C(F)(F)F: 0.120
- C[C@@H]1[C@H](C(=O)O)[C@@H](NCC(N)=O)[C@@H](Br)N1[Si](C)(C)[C@H](C)C(F)(F)F: 0.159

C10H13N (±0.009 eV)

- C#CC/N=C/C=C/C1CCC1: 0.000
- C#CC/N=C/C=C\C1CCC1: 0.082
- C#CC/N=C\C=C\C1CCC1: 0.118
- C#CC/N=C\C=C/C1CCC1: 0.210

C20H32O3 (±0.04 eV)

- CCOC(=O)[C@@H]1O[C@@H](C)C[C@H]1/C=C/[C@@H]1CCC[C@H]2CCCC[C@@H]21: 0.000
- CO[C@@]1(CCCc2ccco2)OCCC[C@@H]2CCCCCC[C@@H]21: 1.643